## Conformers of C1CC[C@@]23CCCO[C@@H]2CCC[C@H]3C1 (calculated, gas phase, atoms numbered as in the SMILES, hydrogens last, machine-learned potential, ±0.4 kJ/mol)

| conformer | shape | relative energy (kJ/mol) |
| --- | --- | --- |
| 1 | C5 on C4 axial; C9 on C4 equatorial; C12 on C13 axial; C3 on C4 equatorial; C13 on C4 axial; C10 on C9 equatorial; C3 on C4 axial; C5 on C4 equatorial; O8 on C9 axial; C14 on C13 equatorial | 0.0 |
| 2 | C5 on C4 equatorial; C9 on C4 axial; C12 on C13 equatorial; C3 on C4 axial; C13 on C4 equatorial; C10 on C9 axial; C3 on C4 equatorial; C5 on C4 axial; O8 on C9 equatorial; C14 on C13 axial | 10.6 |
| 3 | differs in other angles | 29.1 |